## Conformers (calculated, isolated molecules, atoms numbered as in the SMILES, hydrogens last, from a machine-learned potential, ±0.4 kJ/mol)

### O=C(O)N(c1ccccc1)c1ccncc1

conformer	shape	energy above the lowest (kJ/mol)
1	O1-C2-O3-H17 0°; O1-C2-N4-C5 -174°; C2-N4-C5-C6 70°; C2-N4-C11-C12 -155°	0.00
2	O1-C2-O3-H17 0°; O1-C2-N4-C5 5°; C2-N4-C5-C6 50°; C2-N4-C11-C12 49°	4.10
3	O1-C2-O3-H17 179°; O1-C2-N4-C5 173°; C2-N4-C5-C6 -69°; C2-N4-C11-C12 154°	15.64
4	O1-C2-O3-H17 -175°; O1-C2-N4-C5 8°; C2-N4-C5-C6 47°; C2-N4-C11-C12 -132°	23.19

### NCC/C=C/c1cccc(CO)c1

conformer	shape	energy above the lowest (kJ/mol)
1	H14-N1-C2-C3 178°; N1-C2-C3-C4 -66°; C2-C3-C4-C5 111°; C4-C5-C6-C7 -176°; C9-C10-C11-O12 144°	0.00
2	H14-N1-C2-C3 60°; N1-C2-C3-C4 -66°; C2-C3-C4-C5 111°; C4-C5-C6-C7 -11°; C9-C10-C11-O12 -45°	0.33
3	H14-N1-C2-C3 178°; N1-C2-C3-C4 -66°; C2-C3-C4-C5 110°; C4-C5-C6-C7 -9°; C9-C10-C11-O12 47°	0.41
4	H14-N1-C2-C3 60°; N1-C2-C3-C4 -66°; C2-C3-C4-C5 112°; C4-C5-C6-C7 6°; C9-C10-C11-O12 44°	0.51
5	H14-N1-C2-C3 -66°; N1-C2-C3-C4 178°; C2-C3-C4-C5 116°; C4-C5-C6-C7 170°; C9-C10-C11-O12 143°	3.87

### NCC/C=C\c1cccc(CO)c1

conformer	shape	energy above the lowest (kJ/mol)
1	H14-N1-C2-C3 65°; N1-C2-C3-C4 -64°; C2-C3-C4-C5 115°; C4-C5-C6-C7 142°; C9-C10-C11-O12 -52°	0.00
2	H14-N1-C2-C3 55°; N1-C2-C3-C4 -65°; C2-C3-C4-C5 119°; C4-C5-C6-C7 45°; C9-C10-C11-O12 139°	4.94
3	H14-N1-C2-C3 62°; N1-C2-C3-C4 67°; C2-C3-C4-C5 -119°; C4-C5-C6-C7 -137°; C9-C10-C11-O12 164°	5.52
4	H14-N1-C2-C3 -175°; N1-C2-C3-C4 -178°; C2-C3-C4-C5 -131°; C4-C5-C6-C7 140°; C9-C10-C11-O12 -53°	7.52
5	H14-N1-C2-C3 55°; N1-C2-C3-C4 -65°; C2-C3-C4-C5 108°; C4-C5-C6-C7 -131°; C9-C10-C11-O12 22°	8.92